# Reaction thermochemistry (computed, gas phase, 298.15 K, ±0.6 kcal/mol)

| reaction | heat of reaction (kcal/mol) | Gibbs energy of reaction (kcal/mol) |
| --- | --- | --- |
| CC(C)C1COC(N)C1 + ClCl (chlorine) → CC(C)(Cl)C1COC(N)C1 + Cl (hydrogen chloride) | -32.8 | -31.8 |
| CC1CC(Br)CO1 + ClCl (chlorine) → CC1CC(Cl)(Br)CO1 + Cl (hydrogen chloride) | -27.0 | -26.4 |
| CC1CC(C(N)=O)CO1 + ClCl (chlorine) → NC(=O)C1COC(CCl)C1 + Cl (hydrogen chloride) | -27.5 | -26.6 |
| CC1CC(C2CC2)CO1 + [H][H] (hydrogen) → CC1CC(C(C)C)CO1 | -37.7 | -29.9 |
| CC1CC(C=O)CO1 + OO (hydrogen peroxide) → CC1CC(C(=O)O)CO1 + O (water) | -88.6 | -87.2 |
| CC1CC(Cl)CO1 → CC1CC=CO1 + Cl (hydrogen chloride) | 11.3 | 0.4 |